**Calculated enthalpies of isomers (isolated molecules, 298.15 K)**

C7H12O4Si (±0.5 kcal/mol):

isomer: enthalpy above the lowest of these (kcal/mol)
- C=C[C@@H](CC(=O)O)OC(=O)C[SiH3]: 0.0
- C=C[C@@H](OC(C)=O)OC(=O)C[SiH3]: 5.7
- C=C[C@@H]([SiH3])OC(=O)CC(=O)OC: 18.8

C9H15NO6S (±0.3 kcal/mol):

- CO[C@@H]1C[C@@H](C(=O)S(C)(=O)=O)[C@@H](O)[C@@H]1/C=N\O: 0.0
- CO[C@@H]1C[C@H](C(=O)S(C)(=O)=O)[C@H](O)[C@@H]1/C=N/O: 0.2
- CO[C@@H]1C[C@H](C(=O)S(C)(=O)=O)[C@@H](O)[C@H]1/C=N\O: 0.3
- CO[C@@H]1C[C@@H](C(=O)S(C)(=O)=O)[C@H](O)[C@@H]1/C=N\O: 1.9

C4H4F2N2OS (±0.5 kcal/mol):

- Cc1nsnc1OC(F)F: 0.0
- OCc1nsc(C(F)F)n1: 6.5
- ONc1cc(C(F)F)sn1: 41.8
- CSc1onnc1C(F)F: 46.0

C8H13F3O2 (±0.6 kcal/mol):

- C[C@@H]1O[C@@](C)(C(F)(F)F)C[C@H]1CO: 0.0
- OCCC1(OC(F)(F)F)CCCC1: 1.6
- FC(F)(F)O[C@@H]1CCCCCCO1: 5.1

C12H14ClNS (±0.2 kcal/mol):

- C=C[C@@H](S/C=C\CCl)c1ccc(N)cc1: 0.0
- C=C[C@@H](S/C=C/CCl)c1ccc(N)cc1: 0.5

C6H9B2NO2 (±0.5 kcal/mol):

- OB(O)CBc1ccncc1: 0.0
- OB(O)BCc1ccncc1: 23.0

C9H17NO2 (±0.2 kcal/mol):

- COC(=O)[C@@H]1CC[C@@H](N(C)C)C1: 0.0
- COC(=O)[C@@H]1CC[C@H](N(C)C)C1: 0.3

C14H27NO2S (±0.3 kcal/mol):

- CO[C@@]1(OCC(C)C)C[C@@H]2[C@@H](CN)SC[C@]2(C)C1: 0.0
- CO[C@@]1(OCC(C)C)C[C@@H]2[C@H](CN)SC[C@]2(C)C1: 0.4
- CO[C@@]1(OCC(C)C)C[C@@H]2[C@@H](CN)SC[C@@]2(C)C1: 4.8
- CO[C@@]1(OCC(C)C)C[C@@H]2[C@H](CN)SC[C@@]2(C)C1: 8.1